# Enthalpies of homolysis, calculated (isolated molecules, 298.15 K, machine-learned potential, ±0.5 kcal/mol)

## NCc1nc(Cl)co1

| bond | radicals formed | enthalpy of homolysis (kcal/mol) |
| --- | --- | --- |
| C-H | NCc1nc(Cl)[c]o1 + hydrogen atom, [H] | 122.7 |
| C-C | [CH2]N + Clc1co[c]n1 | 106.1 |
| N-H | [NH]Cc1nc(Cl)co1 + hydrogen atom, [H] | 101.3 |
| C-Cl | NCc1n[c]co1 + chlorine atom, [Cl] | 100.3 |
| C-H | N[CH]c1nc(Cl)co1 + hydrogen atom, [H] | 78.5 |
| C-N | amino radical, [NH2] + [CH2]c1nc(Cl)co1 | 73.2 |

## C=CC(=O)CB(O)O

| bond | radicals formed | enthalpy of homolysis (kcal/mol) |
| --- | --- | --- |
| B-O | C=CC(=O)C[B]O + hydroxyl radical, [OH] | 154.5 |
| O-H | C=CC(=O)CB([O])O + hydrogen atom, [H] | 120.0 |
| C-H | [CH]=CC(=O)CB(O)O + hydrogen atom, [H] | 111.2 |
| C-H | C=[C]C(=O)CB(O)O + hydrogen atom, [H] | 108.4 |
| C-B | [CH2]C(=O)C=C + O[B]O | 103.4 |
| C-C | vinyl radical, [CH]=C + O=[C]CB(O)O | 96.9 |
| C-H | C=CC(=O)[CH]B(O)O + hydrogen atom, [H] | 92.2 |
| C-C | C=C[C]=O + [CH2]B(O)O | 84.5 |